## Calculated geometry (isolated molecules, Å, at the energy minimum)

38
C11H22BNO3
C 0.3675 0.9791 0.4296
H -2.1141 1.3617 -2.7655
H 2.8630 0.4119 2.5750
H -0.4934 1.5066 0.8645
H 0.9045 0.1613 -1.4920
H -1.5419 -0.6741 1.5412
H -0.1991 -2.0506 -0.8463
H -0.5451 -0.0734 -4.9636
O -1.4342 -0.5755 -2.5105
H -1.1126 -3.6844 3.3586
C -0.8009 0.8166 -4.3918
C 0.8759 0.0095 2.6804
H 0.0052 0.4901 3.1382
H 1.4079 -0.8466 0.7934
H 0.9401 -3.2680 0.7980
C 0.5436 -0.3157 1.2235
C -1.8580 0.4801 -3.3603
C -0.6968 -1.2150 1.1006
O 0.4257 -3.5048 1.5701
C 0.0580 0.6827 -1.0326
C 1.8837 2.1189 2.0717
B -0.5186 -2.5669 1.8971
H -0.0797 1.6199 -1.5780
H 1.0630 -0.9053 3.2463
H -1.9170 -2.0805 -0.4864
C 1.5928 1.8706 0.5945
H 2.4567 1.3824 0.1303
N 2.0191 0.8966 2.8562
C -1.0111 -1.4821 -0.3788
H -2.7702 0.1463 -3.8582
H 1.0624 2.6963 2.5062
H 0.1050 1.1901 -3.9181
C -1.1763 -0.1979 -1.1690
H -2.0460 0.3484 -0.7758
H -1.1716 1.5754 -5.0815
H 1.4419 2.8201 0.0734
H 2.7908 2.7099 2.1957
O -1.3200 -2.8339 2.9639

Structure: CCO[C@@H]1C[C@@H]2CCNC[C@H]2[C@H](B(O)O)C1

18
C6H11F
H -0.6982 1.9844 2.2515
H -0.2498 0.7165 -2.3654
C -0.2293 -2.0914 -0.3326
H 0.8769 1.7068 3.0301
H 1.2494 -0.6534 -0.9206
H -1.3022 -2.1415 -0.1385
C -0.5410 -0.2821 -2.0435
C 0.3797 1.9663 2.0953
H -1.6228 -0.2890 -1.8986
H 1.8009 0.9560 0.7560
C -0.1493 0.2996 0.3372
H 0.2915 -2.3962 0.5739
F 0.7850 3.2620 1.7767
H -1.2020 0.4004 0.5951
C 0.1700 -0.6779 -0.7513
H 0.0016 -2.8075 -1.1212
C 0.7465 1.0318 0.9985
H -0.3069 -0.9851 -2.8427

Structure: CC(C)/C=C/CF

43
C15H23NO2S2
C 4.7686 -0.7138 -1.5630
O -1.1895 -0.6814 -0.5448
N 2.6266 0.8845 -2.2357
C 3.4020 -1.1773 -1.0527
H -3.5790 0.8356 3.7468
H 2.5149 -1.5864 0.8881
H 3.1102 -2.5387 -2.7180
H 4.8050 -0.6772 -2.6538
C 0.4443 1.0089 -1.9378
H -4.5459 1.7642 1.0924
H -2.3565 3.3887 2.5614
C 2.3209 -0.2129 -1.4890
H 1.5750 2.5322 -3.1014
C -4.1195 0.2742 -0.3602
H 4.2467 -1.9253 0.7864
H 5.0440 0.2630 -1.1602
H -3.0574 3.2526 4.1714
S -2.0936 -0.9160 1.9528
H -0.5823 1.3250 -1.9690
C 0.1084 -1.0996 -0.5428
C -4.1518 0.7444 1.0862
H -1.7493 -2.5017 0.2656
H 2.1715 -2.9529 -1.2727
H -2.0815 1.3225 1.1403
H -4.8326 0.1188 1.6673
H -3.4245 0.8764 -0.9467
H -5.1054 0.3664 -0.8143
H 3.9126 -3.2566 -1.3153
C 1.5089 1.6329 -2.5168
H -1.8624 1.1731 3.6430
C -2.0893 -1.4682 0.2372
C -2.7850 0.7547 1.7562
S -3.6921 -1.4688 -0.5638
H 5.5271 -1.4243 -1.2378
H 3.6818 -0.2531 0.8909
C 3.4580 -1.2372 0.4778
H 3.5562 1.1121 -2.5344
O 0.4556 -2.1181 0.0077
C -2.8226 1.3599 3.1580
C -3.0992 2.8581 3.1576
C 0.9412 -0.1608 -1.2846
C 3.1239 -2.5703 -1.6279
H -4.0834 3.0924 2.7555

Structure: CC[C@@H]1CCS[C@@H](OC(=O)c2cc[nH]c2C(C)(C)C)S1

13
C5H5FO2
H 1.1761 -1.0099 -1.6360
C 1.5152 0.7903 -0.3053
C -0.3334 -0.4695 -0.1910
F -1.2010 -2.3658 -1.2218
O -0.4473 0.5322 0.7474
O 0.7956 2.3129 1.4787
H -1.6210 -1.9296 0.6933
C -1.4746 -1.4178 -0.2586
H -2.4002 -0.9103 -0.5327
H -0.0020 2.3623 2.0120
H 2.4714 1.1939 -0.5791
C 0.8355 -0.3571 -0.8533
C 0.6858 1.2684 0.6462

Structure: Oc1ccc(CF)o1

23
C6H7BN4O5
O 1.8936 -3.3121 0.8314
C 2.2380 -0.9469 0.9110
N 0.8551 2.7259 0.1176
C 1.3891 -2.0576 0.6847
H -0.2778 2.1406 1.6987
O -2.0447 -1.2235 -0.1976
C 0.8389 -4.1152 0.5543
N -0.2544 -3.5028 0.2562
H 1.5789 2.0565 0.3651
C 0.0766 -2.1648 0.3330
H 0.0737 2.8784 -1.6544
C -0.8783 -1.0641 0.0652
H 1.1226 3.6317 0.4762
H 1.0160 -5.1741 0.6092
B -1.3211 1.6039 -1.5494
C -1.0672 1.3501 0.0266
H -2.6227 0.1732 -1.6341
N -0.3925 2.3798 0.7207
O -2.2489 0.8594 -2.1954
H -1.9986 1.1474 0.5554
O -0.2495 0.0975 0.1668
N 2.8945 -0.0105 1.0919
O -0.6214 2.5272 -2.2333

Structure: N#Cc1ocnc1C(=O)O[C@@H](NN)B(O)O